Conformers (calculated, isolated molecules, atoms numbered as in the SMILES, hydrogens last, from a machine-learned potential, ±0.1 kcal/mol)

CN(/C=C/Oc1ccccc1)CC(=O)O

| conformer | shape | ΔE (kcal/mol) |
| --- | --- | --- |
| 1 | C1-N2-C3-C4 6°; C3-C4-O5-C6 126°; C4-O5-C6-C7 -19°; C1-N2-C12-C13 69°; N2-C12-C13-O14 0° | 0.00 |
| 2 | C1-N2-C3-C4 -148°; C3-C4-O5-C6 -124°; C4-O5-C6-C7 -163°; C1-N2-C12-C13 74°; N2-C12-C13-O14 -11° | 0.10 |
| 3 | C1-N2-C3-C4 -5°; C3-C4-O5-C6 133°; C4-O5-C6-C7 164°; C1-N2-C12-C13 -67°; N2-C12-C13-O14 3° | 0.72 |
| 4 | C1-N2-C3-C4 -155°; C3-C4-O5-C6 -140°; C4-O5-C6-C7 10°; C1-N2-C12-C13 82°; N2-C12-C13-O14 131° | 1.05 |

CN(/C=C\Oc1ccccc1)CC(=O)O

| conformer | shape | ΔE (kcal/mol) |
| --- | --- | --- |
| 1 | C1-N2-C3-C4 -150°; C3-C4-O5-C6 133°; C4-O5-C6-C7 160°; C1-N2-C12-C13 78°; N2-C12-C13-O14 -14° | 0.00 |
| 2 | C1-N2-C3-C4 -149°; C3-C4-O5-C6 -121°; C4-O5-C6-C7 -167°; C1-N2-C12-C13 75°; N2-C12-C13-O14 -13° | 1.10 |
| 3 | C1-N2-C3-C4 165°; C3-C4-O5-C6 -138°; C4-O5-C6-C7 12°; C1-N2-C12-C13 134°; N2-C12-C13-O14 168° | 1.92 |